Reaction thermochemistry, computed (gas phase, 298.15 K, ±0.9 kcal/mol):

reaction: reaction enthalpy (kcal/mol)
- COc1cc2cccc(C(C)=O)c2[nH]1 + chlorine, ClCl = COc1cc2cccc(C(=O)CCl)c2[nH]1 + hydrogen chloride, Cl: -24.0
- COc1cc2cccc(C(C)=O)c2[nH]1 + hydrogen cyanide, C#N = COc1cc2cccc(C(C)(O)C#N)c2[nH]1: -4.5
- COc1cc2cccc(C(C)=O)c2[nH]1 + nitric acid, O[N+](=O)[O-] = COc1cc2ccc([N+](=O)[O-])c(C(C)=O)c2[nH]1 + water, O: -24.5
- COc1cc2cccc(C(C)=O)c2[nH]1 + nitric acid, O[N+](=O)[O-] = COc1[nH]c2c(C(C)=O)cccc2c1[N+](=O)[O-] + water, O: -27.4
- COc1cc2cccc(C(C)=O)c2[nH]1 + hydroxylamine, NO = COc1cc2cccc(C(C)=NO)c2[nH]1 + water, O: -8.8
- COc1cc2cccc(C(C)=O)c2[nH]1 + chlorine, ClCl = CC(=O)c1cccc2cc(OCCl)[nH]c12 + hydrogen chloride, Cl: -29.0
- COc1cc2cccc(C(C)=O)c2[nH]1 + chlorine, ClCl = COc1cc2c(Cl)ccc(C(C)=O)c2[nH]1 + hydrogen chloride, Cl: -30.5
- COc1cc2cccc(C(C)=O)c2[nH]1 + hydrogen, [H][H] = COc1cc2cccc(C(C)O)c2[nH]1: -9.1
- COc1cc2cccc(C(C)C)c2[nH]1 + chlorine, ClCl = COc1cc2c(Cl)ccc(C(C)C)c2[nH]1 + hydrogen chloride, Cl: -30.8
- COc1cc2cccc(C(C)C)c2[nH]1 + chlorine, ClCl = COc1cc2cccc(C(C)CCl)c2[nH]1 + hydrogen chloride, Cl: -29.4
- COc1cc2cccc(C(C)C)c2[nH]1 + methane, C = ethane, CC + CCc1cccc2cc(OC)[nH]c12: 3.1
- COc1cc2cccc(C(C)C)c2[nH]1 + chlorine, ClCl = CC(C)c1cccc2cc(OCCl)[nH]c12 + hydrogen chloride, Cl: -29.0
- COc1cc2cccc(C(C)C)c2[nH]1 + nitric acid, O[N+](=O)[O-] = COc1cc2ccc([N+](=O)[O-])c(C(C)C)c2[nH]1 + water, O: -29.0
- COc1cc2cccc(C(C)C)c2[nH]1 + nitric acid, O[N+](=O)[O-] = COc1cc2c([N+](=O)[O-])ccc(C(C)C)c2[nH]1 + water, O: -33.4
- COc1cc2cccc(C(C)C)c2[nH]1 + chlorine, ClCl = COc1[nH]c2c(C(C)C)cccc2c1Cl + hydrogen chloride, Cl: -25.0
- COc1cc2cccc(C(F)(F)F)c2[nH]1 + chlorine, ClCl = FC(F)(F)c1cccc2cc(OCCl)[nH]c12 + hydrogen chloride, Cl: -28.7
- COc1cc2cccc(C(F)(F)F)c2[nH]1 + chlorine, ClCl = COc1cc2c(Cl)ccc(C(F)(F)F)c2[nH]1 + hydrogen chloride, Cl: -30.1
- COc1cc2cccc(C(F)(F)F)c2[nH]1 + nitric acid, O[N+](=O)[O-] = COc1cc2cc([N+](=O)[O-])cc(C(F)(F)F)c2[nH]1 + water, O: -31.0
- COc1cc2cccc(C(F)(F)F)c2[nH]1 + nitric acid, O[N+](=O)[O-] = COc1cc2ccc([N+](=O)[O-])c(C(F)(F)F)c2[nH]1 + water, O: -23.8
- COc1cc2cccc(C(F)(F)F)c2[nH]1 + chlorine, ClCl = COc1cc2cc(Cl)cc(C(F)(F)F)c2[nH]1 + hydrogen chloride, Cl: -28.6
- COc1cc2cccc(C3CC3)c2[nH]1 + chlorine, ClCl = COc1cc2cccc(C3CC3Cl)c2[nH]1 + hydrogen chloride, Cl: -29.2
- COc1cc2cccc(C3CC3)c2[nH]1 + hydrogen, [H][H] = CCCc1cccc2cc(OC)[nH]c12: -35.7
- COc1cc2cccc(C3CC3)c2[nH]1 + chlorine, ClCl = COc1cc2cc(Cl)cc(C3CC3)c2[nH]1 + hydrogen chloride, Cl: -29.9
- COc1cc2cccc(C3CC3)c2[nH]1 + nitric acid, O[N+](=O)[O-] = COc1cc2ccc([N+](=O)[O-])c(C3CC3)c2[nH]1 + water, O: -30.3
- COc1cc2cccc(C3CC3)c2[nH]1 + nitric acid, O[N+](=O)[O-] = COc1cc2c([N+](=O)[O-])ccc(C3CC3)c2[nH]1 + water, O: -33.2
- COc1cc2cccc(C3CC3)c2[nH]1 + chlorine, ClCl = COc1cc2ccc(Cl)c(C3CC3)c2[nH]1 + hydrogen chloride, Cl: -29.3
- COc1cc2cccc(C3CC3)c2[nH]1 + hydrogen, [H][H] = COc1cc2cccc(C(C)C)c2[nH]1: -35.7
- COc1cc2cccc(C3CC3)c2[nH]1 + chlorine, ClCl = COc1cc2cccc(C3(Cl)CC3)c2[nH]1 + hydrogen chloride, Cl: -30.0
- COc1cc2cccc(Cc3ccccc3)c2[nH]1 + chlorine, ClCl = COc1cc2cc(Cl)cc(Cc3ccccc3)c2[nH]1 + hydrogen chloride, Cl: -29.9
- COc1cc2cccc(Cc3ccccc3)c2[nH]1 + chlorine, ClCl = COc1cc2cccc(C(Cl)c3ccccc3)c2[nH]1 + hydrogen chloride, Cl: -28.4
- COc1cc2cccc(Cc3ccccc3)c2[nH]1 + nitric acid, O[N+](=O)[O-] = COc1[nH]c2c(Cc3ccccc3)cccc2c1[N+](=O)[O-] + water, O: -28.0
- COc1cc2cccc(Cc3ccccc3)c2[nH]1 + chlorine, ClCl = ClCOc1cc2cccc(Cc3ccccc3)c2[nH]1 + hydrogen chloride, Cl: -29.2
- COc1cc2cccc(Cc3ccccc3)c2[nH]1 + chlorine, ClCl = COc1cc2c(Cl)ccc(Cc3ccccc3)c2[nH]1 + hydrogen chloride, Cl: -30.7
- COc1cc2cccc(Cc3ccccc3)c2[nH]1 + nitric acid, O[N+](=O)[O-] = COc1cc2cccc(Cc3cccc([N+](=O)[O-])c3)c2[nH]1 + water, O: -30.5